Calculated positions (Å), displacements from the relaxed shape (Å), forces (eV/Å, ±0.009) and work on the way back, half of force times distance (eV), distorted molecules. Atoms in the order of the SMILES, hydrogens last

**CC#C[C@@H](O)C(=O)CBr**

16
positions, displacements, forces, work
C -0.932 2.750 -1.362 0.021 0.075 -0.060 0.716 -3.491 2.625 0.202
C -0.887 1.415 -0.579 -0.048 -0.002 -0.008 1.819 -3.408 1.683 0.047
C -0.644 0.293 -0.002 0.131 -0.082 -0.036 -1.780 5.698 -2.498 0.305
C -0.674 -0.955 0.793 -0.005 -0.053 0.039 3.685 3.488 0.716 0.088
O -1.755 -1.660 0.681 0.026 0.070 0.121 -1.127 -5.459 -3.086 0.392
C 0.637 -1.611 0.313 0.037 -0.001 0.041 -2.630 -1.339 -0.114 0.050
O 0.518 -2.654 -0.280 0.004 0.013 0.028 -0.396 -1.134 -0.462 0.015
C 1.902 -1.004 0.414 -0.025 -0.058 -0.108 3.752 -0.575 2.474 0.164
Br 2.530 -1.102 2.472 0.179 0.033 0.063 -0.607 -0.224 -1.515 0.106
H 0.026 3.136 -1.543 -0.005 0.086 0.036 1.249 0.192 -0.534 0.004
H -1.501 2.518 -2.176 0.031 -0.015 0.035 -1.171 -0.075 -2.525 0.062
H -1.438 3.404 -0.753 0.010 -0.025 -0.060 -1.262 1.692 1.273 0.066
H -0.591 -0.734 1.827 -0.035 -0.036 0.004 0.761 0.869 1.173 0.027
H -1.322 -2.450 0.124 0.148 0.013 0.113 -2.063 1.367 1.188 0.077
H 1.979 0.012 0.400 0.086 -0.106 0.083 -0.314 2.659 -0.479 0.174
H 2.751 -1.457 -0.105 0.043 -0.010 -0.069 -0.632 -0.257 0.081 0.015

Sum of the work: 1.794 eV. Energy above the relaxed shape: 1.854 eV

**C=C[C@@H](CCO)OC/C=C\F**

24
positions, displacements, forces, work
C -0.486 2.153 1.562 0.033 -0.006 -0.160 -5.832 3.483 15.216 1.324
C -0.095 1.785 0.488 -0.035 -0.162 -0.002 5.395 4.071 -9.179 0.415
C -0.282 0.588 -0.223 -0.060 -0.064 0.021 -0.300 -0.738 -3.236 0.001
C -0.932 0.740 -1.660 -0.041 -0.094 -0.064 2.712 5.806 3.410 0.438
C -1.036 -0.449 -2.372 0.029 0.020 -0.013 -1.182 -3.868 -1.747 0.044
O 0.201 -0.887 -2.976 0.054 0.070 -0.073 -1.024 0.177 1.284 0.068
O 0.941 -0.027 -0.467 -0.123 -0.085 0.015 -0.373 1.461 -3.947 0.069
C 1.558 -0.495 0.558 -0.073 0.037 -0.126 3.779 -2.377 7.356 0.645
C 0.998 -1.858 0.996 0.015 -0.012 0.004 -1.401 -0.449 0.589 0.007
C 0.218 -2.156 2.080 -0.023 -0.064 0.018 6.882 13.423 -4.560 0.550
F -0.075 -1.209 3.041 -0.090 -0.052 0.039 0.420 -0.401 -0.728 0.023
H -0.407 3.255 2.275 -0.017 0.145 0.058 0.241 -3.190 -2.995 0.320
H -1.147 1.415 2.420 -0.110 0.035 0.154 1.874 1.693 -2.932 0.299
H 0.526 2.738 -0.078 0.053 0.011 -0.035 -1.464 -2.910 0.957 0.072
H -0.848 -0.020 0.396 -0.027 0.016 0.032 -1.533 -1.685 0.988 -0.023
H -1.859 1.265 -1.378 0.011 -0.020 0.042 -0.024 -0.271 -0.903 0.016
H -0.196 1.483 -2.246 0.112 -0.049 -0.045 -1.766 -1.273 1.229 0.095
H -1.702 -0.276 -3.169 0.038 0.042 0.031 -0.707 0.056 -1.317 0.033
H -1.623 -1.187 -1.746 -0.101 0.031 -0.047 1.185 -0.058 -0.467 0.050
H 0.799 -0.713 -2.241 -0.008 0.136 -0.030 0.559 -0.302 -0.281 0.019
H 1.608 0.134 1.573 0.058 -0.015 0.042 -0.612 -0.518 -2.219 0.060
H 2.667 -0.652 0.412 -0.018 0.024 -0.042 -1.118 0.190 -0.575 -0.024
H 1.072 -2.620 0.206 -0.024 0.034 -0.077 0.000 0.035 0.666 0.025
H -0.144 -2.911 2.319 0.099 0.118 0.027 -5.710 -12.354 3.391 0.966

Sum of the work: 5.491 eV. Energy above the relaxed shape: 5.444 eV

**C[C@@H](CCC(N)=O)OS(C)(=O)=O**

25
positions, displacements, forces, work
C 1.211 2.165 -0.534 0.011 0.019 0.014 4.220 -4.890 1.082 0.016
C 0.478 0.984 0.102 -0.038 0.055 0.080 10.686 -3.822 -12.306 0.800
C -0.221 1.242 1.092 0.058 0.043 -0.188 -9.240 2.603 16.448 1.758
C -0.883 0.031 1.965 -0.049 0.104 0.051 6.503 -4.457 -7.648 0.586
C 0.336 -0.926 2.461 0.037 -0.015 -0.015 -0.485 1.215 1.102 0.026
N 0.484 -2.219 1.840 0.051 -0.069 -0.104 -2.675 5.088 1.775 0.336
O 1.051 -0.418 3.384 0.023 0.063 0.031 -1.423 -2.325 -2.946 0.135
O -0.334 0.357 -1.100 0.113 -0.094 -0.109 -2.626 21.427 11.670 1.791
S -0.382 -0.735 -1.725 -0.254 0.175 -0.019 15.575 -25.981 -2.657 4.226
C -1.068 -0.667 -3.024 0.124 0.057 0.062 -8.875 -0.681 -10.733 0.902
O 1.151 -0.987 -2.265 -0.083 -0.061 -0.135 -4.607 1.312 1.794 -0.030
O -0.697 -1.955 -0.955 -0.093 0.039 -0.052 -1.532 2.240 -0.544 -0.129
H 1.705 1.817 -1.562 -0.011 -0.077 -0.091 -0.838 1.340 2.595 0.165
H 0.541 2.853 -0.455 0.070 -0.077 0.293 -3.937 4.929 -1.131 0.493
H 1.801 2.423 0.448 -0.127 -0.098 0.279 0.338 -0.401 -2.523 0.354
H 1.245 0.160 -0.001 0.002 0.027 -0.191 -0.726 0.519 1.455 0.133
H 0.461 1.793 2.084 0.084 0.101 0.086 -1.652 -1.396 -3.328 0.283
H -1.156 1.862 0.990 -0.067 -0.027 -0.045 1.365 0.157 -0.516 0.036
H -1.488 0.255 2.658 -0.011 0.064 -0.095 -3.988 2.273 5.429 0.163
H -1.432 -0.615 1.234 -0.004 0.020 0.041 0.118 0.629 0.400 -0.014
H 1.330 -2.552 2.109 0.099 0.136 -0.124 2.662 -1.996 0.279 0.021
H -0.096 -2.493 1.061 -0.072 -0.109 -0.017 0.478 0.113 -0.169 0.022
H -1.201 -1.586 -3.638 -0.095 0.055 0.022 1.248 0.409 0.816 0.039
H -2.105 -0.549 -2.828 0.102 0.041 -0.101 -1.785 0.376 0.514 0.109
H -0.928 0.150 -3.655 -0.068 0.020 0.013 1.196 1.318 -0.854 0.033

Sum of the work: 12.256 eV. Energy above the relaxed shape: 11.321 eV

**N#Cc1ccc(CCc2ccc(C#N)cc2)cc1**

30
positions, displacements, forces, work
N -0.424 5.132 -2.476 0.027 0.093 0.114 -1.790 -7.738 2.244 0.256
C -0.710 3.960 -2.106 0.016 -0.090 -0.052 1.493 7.491 -2.114 0.270
C -1.083 2.710 -1.467 -0.014 -0.115 -0.076 3.635 4.085 3.924 0.409
C -0.590 2.637 -0.075 -0.006 0.072 0.034 0.053 -2.498 0.900 0.075
C -0.863 1.369 0.611 0.059 -0.008 0.088 -5.275 4.579 -14.322 0.804
C -1.772 0.404 -0.104 -0.030 -0.034 -0.002 1.313 3.413 -1.489 0.076
C -2.008 -0.820 0.593 0.050 0.055 0.037 -2.049 -3.177 -2.758 0.190
C -1.157 -1.990 0.167 -0.025 0.014 0.103 1.965 0.274 -6.007 0.332
C 0.382 -1.681 0.370 0.072 0.048 -0.011 -4.493 -1.986 1.686 0.219
C 0.797 -2.008 1.681 -0.011 -0.026 0.020 7.080 4.271 -5.765 0.152
C 2.123 -1.676 2.030 0.001 0.005 0.042 -2.375 0.741 -6.518 0.136
C 2.994 -1.127 1.024 0.034 -0.010 0.000 -4.466 0.044 -1.154 0.076
C 4.287 -0.871 1.332 -0.034 -0.063 -0.021 7.603 1.772 1.428 0.200
N 5.444 -0.607 1.563 0.024 -0.047 -0.060 -4.410 -1.084 -0.809 0.003
C 2.464 -0.733 -0.252 -0.013 0.127 0.008 -0.606 -1.084 -0.481 0.067
C 1.079 -1.032 -0.588 -0.080 0.133 -0.018 4.221 -0.033 0.984 0.180
C -2.305 0.607 -1.461 -0.085 -0.107 -0.076 9.397 10.286 7.589 1.238
C -1.841 1.851 -2.090 0.050 -0.044 -0.058 -4.106 -4.209 -1.562 -0.035
H 0.037 3.471 0.436 -0.013 0.183 0.056 -1.260 -1.576 -1.317 0.173
H -0.616 1.092 1.425 -0.076 -0.081 -0.090 3.516 -2.899 10.641 0.495
H -3.006 -1.242 0.382 0.085 -0.089 0.034 -0.091 0.658 0.153 0.031
H -1.886 -0.937 1.580 0.070 -0.159 -0.058 0.189 1.160 4.033 0.203
H -1.302 -2.103 -1.177 -0.047 0.017 -0.163 0.367 0.141 3.850 0.321
H -1.578 -2.898 0.562 -0.136 0.041 0.030 0.466 -0.433 0.381 0.035
H 0.225 -2.340 2.343 0.063 0.083 -0.065 -4.982 -2.951 5.213 0.449
H 2.443 -1.763 2.935 -0.062 0.120 -0.042 2.069 -0.835 5.333 0.226
H 3.113 -0.379 -1.092 -0.018 0.045 -0.091 -0.438 -0.165 1.242 0.056
H 0.834 -1.024 -1.620 0.050 -0.065 -0.057 -0.761 0.500 -0.535 0.020
H -2.808 -0.033 -1.829 0.052 -0.029 0.052 -6.734 -8.032 -5.076 0.191
H -2.285 2.208 -3.035 -0.018 0.102 -0.013 0.469 -0.716 0.309 0.043

Sum of the work: 6.890 eV. Energy above the relaxed shape: 6.697 eV